Computed electron affinities of radicals (isolated molecules, 298.15 K, ±0.5 kcal/mol):

radical: anion, electron affinity (kcal/mol)
[NH]C1CC(NO)CO1: [NH-]C1CC(NO)CO1, 38.6
NC1CC([N]O)CO1: NC1CC([N-]O)CO1, 18.8
NC1CC(N[O])CO1: NC1CC(N[O-])CO1, 17.7
[C]#Cc1ccc(C2CC2)cc1: [C-]#Cc1ccc(C2CC2)cc1, 71.1
[CH2]C(=O)OC(CC(=C)C)c1ccc(OC)cc1: C=C(C)CC(OC([CH2-])=O)c1ccc(OC)cc1, 45.4
C=C[CH]C(=O)CO: C=C[CH-]C(=O)CO, 49.9
C=CCC(=O)[CH]O: C=CCC(=O)[CH-]O, 35.5
C=CCC(=O)C[O]: C=CCC(=O)C[O-], 56.5
[NH]C(=O)COCF: [NH-]C(=O)COCF, 75.0
NC(=O)[CH]OCF: NC(=O)[CH-]OCF, 34.5
[CH2]C(=O)Nc1ccc2ccc(O)cc2n1: [CH2-]C(=O)Nc1ccc2ccc(O)cc2n1, 51.0
CC(=O)[N]c1ccc2ccc(O)cc2n1: CC(=O)[N-]c1ccc2ccc(O)cc2n1, 68.2
CC(=O)Nc1ccc2ccc([O])cc2n1: CC(=O)Nc1ccc2ccc([O-])cc2n1, 63.3